## Proton affinities, computed (isolated molecules, 298.15 K, machine-learned potential, ±0.6 kcal/mol)

### C1=CC(Cc2ccccc2)C=CN1

ion formed,atom,proton affinity (kcal/mol)
C1=CC(Cc2ccccc2)C=C[NH2+]1,N,215.7

### C1=CC(c2ccccc2)C=CN1

ion formed,atom,proton affinity (kcal/mol)
C1=CC(c2ccccc2)C=C[NH2+]1,N,209.2